Conformers of CSc1c(B(O)O)ccc(C)c1/N=C\n1ncc(Cl)n1, calculated (gas phase, atoms numbered as in the SMILES, hydrogens last, from a machine-learned potential, ±0.4 kJ/mol)

conformer	shape	ΔE (kJ/mol)
1	C1-S2-C3-C4 59°; C3-C4-B5-O6 30°; C4-B5-O6-H24 -7°; C4-B5-O7-H25 6°; C10-C12-N13-C14 -104°	0.00
2	C1-S2-C3-C4 101°; C3-C4-B5-O6 16°; C4-B5-O6-H24 -4°; C4-B5-O7-H25 5°; C10-C12-N13-C14 104°	0.85
3	C1-S2-C3-C4 103°; C3-C4-B5-O6 11°; C4-B5-O6-H24 -2°; C4-B5-O7-H25 4°; C10-C12-N13-C14 104°	0.91
4	C1-S2-C3-C4 -101°; C3-C4-B5-O6 53°; C4-B5-O6-H24 -179°; C4-B5-O7-H25 -175°; C10-C12-N13-C14 -109°	18.03
5	C1-S2-C3-C4 101°; C3-C4-B5-O6 116°; C4-B5-O6-H24 177°; C4-B5-O7-H25 179°; C10-C12-N13-C14 110°	18.08